Conformers of C=C[C@@]1(C(=O)Oc2ncn[nH]2)N[C@](F)(OC)[C@@H](CC(F)(F)F)S1, computed (isolated molecules, atoms numbered as in the SMILES, hydrogens last, ±0.004 eV):

conformer: shape | energy above the lowest (eV)
1: C1-C2-C3-C4 -117°; C2-C3-C4-O5 139°; C3-C4-O6-C7 -176°; C4-O6-C7-N8 -180°; N12-C13-O15-C16 65°; hydrogen bond N11-H···O5 2.11 Å; hydrogen bond N12-H···O5 2.13 Å | 0.000
2: C1-C2-C3-C4 -116°; C2-C3-C4-O5 139°; C3-C4-O6-C7 -176°; C4-O6-C7-N8 180°; N12-C13-O15-C16 71°; hydrogen bond N11-H···O5 2.10 Å; hydrogen bond N12-H···O5 2.13 Å | 0.086
3: C1-C2-C3-C4 -114°; C2-C3-C4-O5 137°; C3-C4-O6-C7 -173°; C4-O6-C7-N8 82°; N12-C13-O15-C16 63°; hydrogen bond N12-H···O5 2.13 Å | 0.126
4: C1-C2-C3-C4 3°; C2-C3-C4-O5 -41°; C3-C4-O6-C7 175°; C4-O6-C7-N8 179°; N12-C13-O15-C16 64°; hydrogen bond N11-H···O5 2.10 Å | 0.167